## Enthalpies of homolysis, calculated (isolated molecules, 298.15 K, some bonds left out, ±0.5 kcal/mol)

### NC(=S)CO

bond	radicals formed	enthalpy of homolysis (kcal/mol)
C-H	NC(=S)[CH]O + [H]	82.9
C-C	N[C]=S + [CH2]O	83.4
C-O	[CH2]C(N)=S + [OH]	86.1
N-H	[NH]C(=S)CO + [H]	95.9
C-N	[NH2] + OC[C]=S	99.8
O-H	NC(=S)C[O] + [H]	104.1

### NC(=S)COC(F)(F)F

bond	radicals formed	enthalpy of homolysis (kcal/mol)
C-C	N[C]=S + [CH2]OC(F)(F)F	85.2
C-H	NC(=S)[CH]OC(F)(F)F + [H]	87.5
C-O	[CH2]C(N)=S + [O]C(F)(F)F	88.5
N-H	[NH]C(=S)COC(F)(F)F + [H]	100.0
C-N	[NH2] + FC(F)(F)OC[C]=S	100.5
C-O	NC(=S)C[O] + F[C](F)F	101.6
C-F	NC(=S)CO[C](F)F + [F]	128.0

### NC(=S)C[N+](=O)[O-]

bond	radicals formed	enthalpy of homolysis (kcal/mol)
C-N	[CH2]C(N)=S + O=[N+][O-]	49.4
C-C	N[C]=S + [CH2][N+](=O)[O-]	83.0
C-H	NC(=S)[CH][N+](=O)[O-] + [H]	87.6
N-H	[NH]C(=S)C[N+](=O)[O-] + [H]	97.7
C-N	[NH2] + O=[N+]([O-])C[C]=S	100.9

### NC(=S)C[SiH3]

bond	radicals formed	enthalpy of homolysis (kcal/mol)
C-Si	[CH2]C(N)=S + [SiH3]	78.1
C-C	N[C]=S + [CH2][SiH3]	83.9
Si-H	NC(=S)C[SiH2] + [H]	92.3
N-H	[NH]C(=S)C[SiH3] + [H]	95.5
C-N	[NH2] + [SiH3]C[C]=S	96.8

### NC(=S)Cc1ccc(F)cc1

bond	radicals formed	enthalpy of homolysis (kcal/mol)
C-C	N[C]=S + [CH2]c1ccc(F)cc1	73.3
C-H	NC(=S)[CH]c1ccc(F)cc1 + [H]	84.4
C-C	[CH2]C(N)=S + Fc1cc[c]cc1	94.4
N-H	[NH]C(=S)Cc1ccc(F)cc1 + [H]	95.6
C-N	[NH2] + Fc1ccc(C[C]=S)cc1	99.9
C-H	NC(=S)Cc1[c]cc(F)cc1 + [H]	113.0
C-H	NC(=S)Cc1c[c]c(F)cc1 + [H]	115.3
C-F	NC(=S)Cc1cc[c]cc1 + [F]	126.4

### NC(=S)Cc1ccco1

bond	radicals formed	enthalpy of homolysis (kcal/mol)
C-C	N[C]=S + [CH2]c1ccco1	70.2
C-H	NC(=S)[CH]c1ccco1 + [H]	78.4
N-H	[NH]C(=S)Cc1ccco1 + [H]	96.7
C-N	[NH2] + S=[C]Cc1ccco1	100.9
C-C	[CH2]C(N)=S + [c]1ccco1	103.0
C-H	NC(=S)Cc1c[c]co1 + [H]	120.1
C-H	NC(=S)Cc1cc[c]o1 + [H]	120.1
C-H	NC(=S)Cc1[c]cco1 + [H]	120.3